Calculated bond lengths and angles (isolated molecules, atoms numbered as in the SMILES, hydrogens last):

O=C(O)CCOCOC[SiH3]:

| bond | length (Å) |
| --- | --- |
| O1=C2 | 1.203 |
| C2-O3 | 1.347 |
| C2-C4 | 1.505 |
| C4-C5 | 1.508 |
| C5-O6 | 1.418 |
| O6-C7 | 1.399 |
| C7-O8 | 1.396 |
| O8-C9 | 1.431 |
| C9-Si10 | 1.878 |
| O3-H11 | 0.966 |
| C4-H12 | 1.092 |
| C4-H13 | 1.088 |
| C5-H14 | 1.094 |
| C5-H15 | 1.090 |
| C7-H16 | 1.093 |
| C7-H17 | 1.092 |
| C9-H18 | 1.093 |
| C9-H19 | 1.097 |
| Si10-H20 | 1.477 |
| Si10-H21 | 1.474 |
| Si10-H22 | 1.475 |

| angle | value (degrees) |
| --- | --- |
| O1-C2-O3 | 122.6 |
| O1-C2-C4 | 125.7 |
| O3-C2-C4 | 111.7 |
| C2-C4-C5 | 111.6 |
| C4-C5-O6 | 107.0 |
| C5-O6-C7 | 112.8 |
| O6-C7-O8 | 113.4 |
| C7-O8-C9 | 112.7 |
| O8-C9-Si10 | 107.7 |

O=C(O)COCOCC1CCC1:

| bond | length (Å) |
| --- | --- |
| O1=C2 | 1.199 |
| C2-O3 | 1.348 |
| C2-C4 | 1.514 |
| C4-O5 | 1.399 |
| O5-C6 | 1.410 |
| C6-O7 | 1.393 |
| O7-C8 | 1.423 |
| C8-C9 | 1.501 |
| C9-C10 | 1.545 |
| C10-C11 | 1.545 |
| C11-C12 | 1.545 |
| C12-C9 | 1.544 |
| O3-H13 | 0.965 |
| C4-H14 | 1.088 |
| C4-H15 | 1.093 |
| C6-H16 | 1.088 |
| C6-H17 | 1.091 |
| C8-H18 | 1.094 |
| C8-H19 | 1.097 |
| C9-H20 | 1.091 |
| C10-H21 | 1.091 |
| C10-H22 | 1.087 |
| C11-H23 | 1.089 |
| C11-H24 | 1.087 |
| C12-H25 | 1.087 |
| C12-H26 | 1.091 |

| angle | value (degrees) |
| --- | --- |
| O1-C2-O3 | 123.5 |
| O1-C2-C4 | 126.4 |
| O3-C2-C4 | 110.1 |
| C2-C4-O5 | 112.8 |
| C4-O5-C6 | 113.1 |
| O5-C6-O7 | 112.6 |
| C6-O7-C8 | 113.1 |
| O7-C8-C9 | 108.3 |
| C8-C9-C10 | 117.7 |
| C8-C9-C12 | 118.4 |
| C10-C9-C12 | 88.3 |
| C9-C10-C11 | 88.2 |
| C10-C11-C12 | 88.2 |
| C11-C12-C9 | 88.3 |

O=C(O)COCOCCF:

| bond | length (Å) |
| --- | --- |
| O1=C2 | 1.200 |
| C2-O3 | 1.347 |
| C2-C4 | 1.513 |
| C4-O5 | 1.402 |
| O5-C6 | 1.406 |
| C6-O7 | 1.397 |
| O7-C8 | 1.416 |
| C8-C9 | 1.499 |
| C9-F10 | 1.387 |
| O3-H11 | 0.965 |
| C4-H12 | 1.093 |
| C4-H13 | 1.088 |
| C6-H14 | 1.088 |
| C6-H15 | 1.091 |
| C8-H16 | 1.096 |
| C8-H17 | 1.092 |
| C9-H18 | 1.089 |
| C9-H19 | 1.090 |

| angle | value (degrees) |
| --- | --- |
| O1-C2-O3 | 123.5 |
| O1-C2-C4 | 126.3 |
| O3-C2-C4 | 110.2 |
| C2-C4-O5 | 112.6 |
| C4-O5-C6 | 113.5 |
| O5-C6-O7 | 112.4 |
| C6-O7-C8 | 113.0 |
| O7-C8-C9 | 108.3 |
| C8-C9-F10 | 109.8 |